Effects of one substituent (computed, gas phase, 298.15 K, from a machine-learned potential, ±2 kJ/mol)

**Bond dissociation enthalpy**

substituent	molecule	product	bond dissociation enthalpy (kJ/mol)
hydroxymethyl	O=CCC(CCO)OC(F)(F)F	O=C[CH]C(CCO)OC(F)(F)F + [H]	382
acetoxy	CC(=O)OCC(CC=O)OC(F)(F)F	CC(=O)OCC([CH]C=O)OC(F)(F)F + [H]	386
ethynyl	C#CCC(CC=O)OC(F)(F)F	C#CCC([CH]C=O)OC(F)(F)F + [H]	388
isopropenyl	C=C(C)CC(CC=O)OC(F)(F)F	C=C(C)CC([CH]C=O)OC(F)(F)F + [H]	387
4-methylphenyl	Cc1ccc(CC(CC=O)OC(F)(F)F)cc1	Cc1ccc(CC([CH]C=O)OC(F)(F)F)cc1 + [H]	387
ethyl	CCCC(CC=O)OC(F)(F)F	CCCC([CH]C=O)OC(F)(F)F + [H]	386
H	CC(CC=O)OC(F)(F)F	CC([CH]C=O)OC(F)(F)F + [H]	388

**Deprotonation enthalpy**

substituent	molecule	product	deprotonation enthalpy (kJ/mol)
methoxycarbonyl	COC(=O)COC(=O)C(N)C(C)(C)C	COC(=O)[CH-]OC(=O)C(N)C(C)(C)C	1519
nitro	CC(C)(C)C(N)C(=O)OC[N+](=O)[O-]	CC(C)(C)C(N)C(=O)O[CH-][N+](=O)[O-]	1464
methylsulfonyl	CC(C)(C)C(N)C(=O)OCS(C)(=O)=O	CC(C)(C)C(N)C(=O)O[CH-]S(C)(=O)=O	1506
carbamoyl	CC(C)(C)C(N)C(=O)OCC(N)=O	CC(C)(C)C(N)C(=O)O[CH-]C(N)=O	1531
formyl	CC(C)(C)C(N)C(=O)OCC=O	CC(C)(C)C(N)C(=O)O[CH-]C=O	1479
acetyl	CC(=O)COC(=O)C(N)C(C)(C)C	CC(=O)[CH-]OC(=O)C(N)C(C)(C)C	1494
carboxy	CC(C)(C)C(N)C(=O)OCC(=O)O	CC(C)(C)C(N)C(=O)O[CH-]C(=O)O	1506
cyano	CC(C)(C)C(N)C(=O)OCC#N	CC(C)(C)C(N)C(=O)O[CH-]C#N	1511

**Proton affinity**

substituent	molecule	product	proton affinity (kJ/mol)
chloro	COC1CCN(Cl)C1	COC1CC[NH+](Cl)C1	906
acetamido	COC1CCN(NC(C)=O)C1	COC1CC[NH+](NC(C)=O)C1	961
methoxy	COC1CCN(OC)C1	COC1CC[NH+](OC)C1	942
cyclopropyl	COC1CCN(C2CC2)C1	COC1CC[NH+](C2CC2)C1	979
vinyl	C=CN1CCC(OC)C1	C=C[NH+]1CCC(OC)C1	945
nitro	COC1CCN([N+](=O)[O-])C1	COC1CC[NH+]([N+](=O)[O-])C1	835
bromo	COC1CCN(Br)C1	COC1CC[NH+](Br)C1	917
amino	COC1CCN(N)C1	COC1CC[NH+](N)C1	957
acetoxy	COC1CCN(OC(C)=O)C1	COC1CC[NH+](OC(C)=O)C1	950
aminomethyl	COC1CCN(CN)C1	COC1CC[NH+](CN)C1	991
trifluoromethyl	COC1CCN(C(F)(F)F)C1	COC1CC[NH+](C(F)(F)F)C1	880
benzyl	COC1CCN(Cc2ccccc2)C1	COC1CC[NH+](Cc2ccccc2)C1	992
H	COC1CCNC1	COC1CC[NH2+]C1	961
ethynyl	C#CN1CCC(OC)C1	C#C[NH+]1CCC(OC)C1	901
mercapto	COC1CCN(S)C1	COC1CC[NH+](S)C1	920
methyl	COC1CCN(C)C1	COC1CC[NH+](C)C1	978
hydroxy	COC1CCN(O)C1	COC1CC[NH+](O)C1	938
hydroxymethyl	COC1CCN(CO)C1	COC1CC[NH+](CO)C1	966
tert-butyl	COC1CCN(C(C)(C)C)C1	COC1CC[NH+](C(C)(C)C)C1	1005
dimethylamino	COC1CCN(N(C)C)C1	COC1CC[NH+](N(C)C)C1	980